# Electron affinities of radicals (computed, gas phase, 298.15 K, ±0.6 kcal/mol)

radical: anion; electron affinity (kcal/mol)
- CNC(=O)[CH]C=[N+]=[N-]: CNC(=O)[CH-]C=[N+]=[N-]; 28.1
- C[Si](C)(C)C12CCCC1C(CC[O])C2: C[Si](C)(C)C12CCCC1C(CC[O-])C2; 45.9
- [CH2]C(=O)OC1CC(=O)N(OC(C)=O)C1: [CH2-]C(=O)OC1CC(=O)N(OC(C)=O)C1; 50.3
- CSc1[nH]nnc1C(N)(OC[C](O)C=O)n1nc(C(N)=O)nc1Cl: CSc1[nH]nnc1C(N)(OC[C-](O)C=O)n1nc(C(N)=O)nc1Cl; 51.1
- [CH2]C(=O)ON1CC(OC(C)=O)CC1=O: [CH2-]C(=O)ON1CC(OC(C)=O)CC1=O; 54.7
- [O]CCOC(=O)CC(F)(F)F: O=C(CC(F)(F)F)OCC[O-]; 61.5
- CC(=O)OC1[CH]C(=O)N(OC(C)=O)C1: CC(=O)OC1[CH-]C(=O)N(OC(C)=O)C1; 63.3
- C[N]C(=O)CC=[N+]=[N-]: C[N-]C(=O)CC=[N+]=[N-]; 67.9
- O=C([CH]C(F)(F)F)OCCO: O=C([CH-]C(F)(F)F)OCCO; 71.8
- CSc1[nH]nnc1C(N)(OCC([O])C=O)n1nc(C(N)=O)nc1Cl: CSc1[nH]nnc1C(N)(OCC([O-])C=O)n1nc(C(N)=O)nc1Cl; 74.5
- CSc1[nH]nnc1C(N)(OCC(O)C=O)n1nc(C([NH])=O)nc1Cl: CSc1[nH]nnc1C(N)(OCC(O)C=O)n1nc(C([NH-])=O)nc1Cl; 80.1
- CSC1=C(C(N)(OCC(O)C=O)n2nc(C(N)=O)nc2Cl)N=N[N]1: CSc1[n-]nnc1C(N)(OCC(O)C=O)n1nc(C(N)=O)nc1Cl; 93.8